A relaxed molecule: calculated positions (bohr); atoms in the order of the SMILES, hydrogens last

atom,x (bohr),y (bohr),z (bohr)
O1,4.604,-2.173,2.293
N2,4.624,-1.165,0.218
O3,6.504,-0.754,-1.063
C4,2.234,-0.360,-0.890
C5,0.080,-0.700,0.344
C6,-2.379,0.047,-0.794
N7,-3.782,1.827,0.919
O8,-3.821,1.302,3.161
O9,-4.818,3.627,-0.072
H10,2.477,0.483,-2.728
H11,0.088,-1.558,2.197
H12,-2.192,1.006,-2.595
H13,-3.624,-1.581,-0.991

Bonds of each atom but hydrogen, with their lengths:
O1: N2 2.307
N2: O1 2.307, O3 2.312, C4 2.755
O3: N2 2.312
C4: N2 2.755, C5 2.506, H10 2.037
C5: C4 2.506, C6 2.811, H11 2.042
C6: C5 2.811, N7 2.841, H12 2.049, H13 2.059
N7: C6 2.841, O8 2.303, O9 2.301
O8: N7 2.303
O9: N7 2.301

Double bonds: O1=N2, C4=C5, N7=O8

SMILES: O=[N+]([O-])/C=C/C[N+](=O)[O-]